Conformers, computed (gas phase, atoms numbered as in the SMILES, hydrogens last, from a machine-learned potential, ±0.1 kcal/mol):

**CC(=O)Nc1ccc2nc[nH]c2c1**

| conformer | shape | ΔE (kcal/mol) |
| --- | --- | --- |
| 1 | C1-C2-N4-C5 -176°; C2-N4-C5-C6 177° | 0.00 |
| 2 | C1-C2-N4-C5 176°; C2-N4-C5-C6 4° | 2.24 |
| 3 | C1-C2-N4-C5 -2°; C2-N4-C5-C6 58° | 3.35 |
| 4 | C1-C2-N4-C5 0°; C2-N4-C5-C6 -177° | 4.90 |

**C/C(=C\c1ccc(C)cc1)[Si](C)(C)C**

| conformer | shape | ΔE (kcal/mol) |
| --- | --- | --- |
| 1 | C2-C3-C4-C5 -35°; C1-C2-Si11-C12 -62° | 0.00 |
| 2 | C2-C3-C4-C5 -144°; C1-C2-Si11-C12 -177° | 0.01 |

**Fc1ccc2ccc(S)nc2c1**

| conformer | shape | ΔE (kcal/mol) |
| --- | --- | --- |
| 1 | C7-C8-S9-H17 -180° | 0.00 |
| 2 | C7-C8-S9-H17 0° | 1.09 |

**Nc1cccc(C(=O)CO)c1**

| conformer | shape | ΔE (kcal/mol) |
| --- | --- | --- |
| 1 | H12-N1-C2-C3 -28°; C5-C6-C7-O8 179°; C6-C7-C9-O10 180°; C7-C9-O10-H19 0°; hydrogen bond O10-H···O8 1.98 Å | 0.00 |
| 2 | H12-N1-C2-C3 156°; C5-C6-C7-O8 0°; C6-C7-C9-O10 179°; C7-C9-O10-H19 1°; hydrogen bond O10-H···O8 1.98 Å | 0.56 |
| 3 | H12-N1-C2-C3 -158°; C5-C6-C7-O8 178°; C6-C7-C9-O10 -60°; C7-C9-O10-H19 -66° | 4.99 |
| 4 | H12-N1-C2-C3 27°; C5-C6-C7-O8 -2°; C6-C7-C9-O10 61°; C7-C9-O10-H19 66° | 5.20 |

**C=CO[C@H](/C=C/S)c1ccc(C#N)cc1**

| conformer | shape | ΔE (kcal/mol) |
| --- | --- | --- |
| 1 | C1-C2-O3-C4 -3°; C2-O3-C4-C5 -165°; O3-C4-C5-C6 121°; C5-C6-S7-H22 0°; O3-C4-C8-C9 -153° | 0.00 |
| 2 | C1-C2-O3-C4 -4°; C2-O3-C4-C5 -162°; O3-C4-C5-C6 -127°; C5-C6-S7-H22 -175°; O3-C4-C8-C9 -148° | 0.03 |
| 3 | C1-C2-O3-C4 -3°; C2-O3-C4-C5 -165°; O3-C4-C5-C6 1°; C5-C6-S7-H22 179°; O3-C4-C8-C9 38° | 0.42 |
| 4 | C1-C2-O3-C4 0°; C2-O3-C4-C5 -78°; O3-C4-C5-C6 128°; C5-C6-S7-H22 -2°; O3-C4-C8-C9 3° | 0.50 |
| 5 | C1-C2-O3-C4 7°; C2-O3-C4-C5 -81°; O3-C4-C5-C6 -8°; C5-C6-S7-H22 -157°; O3-C4-C8-C9 -132° | 1.05 |

**C=CO[C@H](/C=C\S)c1ccc(C#N)cc1**

| conformer | shape | ΔE (kcal/mol) |
| --- | --- | --- |
| 1 | C1-C2-O3-C4 0°; C2-O3-C4-C5 -75°; O3-C4-C5-C6 137°; C5-C6-S7-H22 -161°; O3-C4-C8-C9 -163° | 0.00 |
| 2 | C1-C2-O3-C4 -172°; C2-O3-C4-C5 -170°; O3-C4-C5-C6 141°; C5-C6-S7-H22 -157°; O3-C4-C8-C9 30° | 1.75 |
| 3 | C1-C2-O3-C4 -5°; C2-O3-C4-C5 -164°; O3-C4-C5-C6 135°; C5-C6-S7-H22 -5°; O3-C4-C8-C9 24° | 1.80 |
| 4 | C1-C2-O3-C4 1°; C2-O3-C4-C5 -73°; O3-C4-C5-C6 158°; C5-C6-S7-H22 26°; O3-C4-C8-C9 -112° | 1.93 |
| 5 | C1-C2-O3-C4 2°; C2-O3-C4-C5 -75°; O3-C4-C5-C6 -26°; C5-C6-S7-H22 -175°; O3-C4-C8-C9 -147° | 1.95 |